# Calculated geometry (gas phase, Å, at the energy minimum)

25
C7H14N2OS
H 1.1643 0.9679 -1.9921
H 0.5995 -3.4134 -1.8746
H -1.9791 0.5055 2.4052
H 2.4982 -1.4138 0.9094
C -1.0807 0.9122 1.9462
H 0.7785 -1.4360 1.3240
C 1.4903 0.4588 0.5867
O 0.0234 -1.6073 -2.6326
H -0.2316 0.5988 2.5479
S 1.3962 -3.3318 -0.7948
H -2.3206 1.7953 -0.3148
C 0.2109 0.9553 -0.0809
H 0.1855 2.0581 -0.0600
C -2.2017 0.7160 -0.1310
C 0.2975 0.4937 -1.5283
H 2.3418 0.8395 0.0212
H 1.5971 0.8244 1.6061
N 1.2131 -1.6213 -0.7050
C 1.5121 -1.0575 0.6093
H -0.5664 0.7674 -2.1250
H -2.2415 0.1908 -1.0809
H -3.0459 0.3797 0.4668
C 0.4739 -1.0033 -1.6675
N -0.9716 0.4094 0.5856
H -1.1431 2.0114 1.9792

Structure: CN(C)[C@H]1CCN(S)C(=O)C1

26
C7H13N3O3
H 1.4087 -2.0406 1.9372
N -2.0536 2.4489 -0.7906
H -1.7677 -1.5717 -0.6922
C -1.7479 0.3259 0.3251
H 2.4895 0.5655 -0.5163
H -1.2947 0.7758 1.2064
C -1.2157 -1.0780 0.1084
H 2.9730 0.3219 1.1512
H 1.6343 -0.4659 2.7221
H -1.3913 -1.6531 1.0150
C 1.0190 -1.0139 2.0125
C 2.4265 -0.1220 0.3224
C 0.3271 -0.3156 -1.6130
N -1.4617 1.1593 -0.8538
N 1.0422 -0.3221 0.7324
H 2.9221 -1.0666 0.0510
H -0.2974 -0.8482 -2.3316
H -2.8261 0.3126 0.4584
C 0.2615 -1.0398 -0.2735
C -0.1955 1.0965 -1.4937
H 0.0105 -1.0573 2.4152
O -2.0874 3.0776 -1.8200
H 1.3288 -0.2522 -2.0236
O 0.3762 2.0561 -1.9340
H 0.6382 -2.0679 -0.4022
O -2.5187 2.7748 0.2872

Structure: CN(C)[C@H]1CCN([N+](=O)[O-])C(=O)C1

34
C13H18N2O
N 0.1839 -0.1760 0.8670
C -1.8687 -1.1687 -0.0854
H -2.7908 0.6765 -1.6746
H -1.5957 -2.2832 -1.9028
H -0.3383 0.1354 3.4602
H 2.8135 2.9260 4.2633
C -1.0944 -1.4648 -1.3580
H 0.9064 -2.2737 -1.7112
H -2.9597 -0.4843 -3.0125
H -2.1619 1.0788 -3.2623
C -0.2749 -0.5837 -3.4402
H 1.9183 -1.1300 0.2618
C 2.2724 2.3000 3.5683
H 0.1528 -2.7620 -0.2066
C 1.1967 1.5318 4.0049
C -2.2989 0.2666 -2.5517
C 2.6442 2.2515 2.2327
C 0.9928 -0.7799 -0.1944
C -1.1931 -0.1814 0.8461
H 1.2452 -0.0215 -0.9381
H 3.4767 2.8424 1.8775
C 0.4983 0.7239 3.1198
C 0.8682 0.6814 1.7747
C 0.2829 -1.9223 -0.8910
H 0.8992 1.5579 5.0436
H -0.7446 -1.4039 -4.0059
H 2.2403 1.4310 0.2978
H -1.9803 -2.1010 0.4729
H 0.7565 -0.8576 -3.2327
O -1.8668 0.5131 1.5855
N -0.9930 -0.2808 -2.2121
C 1.9454 1.4481 1.3363
H -0.2618 0.3018 -4.0722
H -2.8707 -0.7915 -0.2608

Structure: CN(C)[C@H]1CCN(c2ccccc2)C(=O)C1

24
C7H14N2O
H -1.2304 1.6023 1.1531
H -1.5164 1.0019 -2.4603
H 1.0180 1.6027 0.0559
H 1.3130 -0.9931 -1.8647
O 1.4002 -2.7917 0.8582
N -0.1765 0.2548 -1.0510
H -1.9855 -0.6309 0.6511
H 0.2203 -0.2580 -3.0247
C -1.3062 -0.5060 1.4969
H 1.9807 -0.0450 1.5532
H 1.4972 0.7260 -2.2882
H -0.5025 2.2520 -1.7135
H -0.8220 -2.5526 1.7372
C 0.4859 0.6462 0.1948
H 2.2629 -0.6178 -0.0738
C -0.5307 0.7873 1.3272
C 1.4839 -0.4100 0.6521
H 0.0111 1.0235 2.2443
C 0.7719 -0.0821 -2.1035
C -1.0508 1.3146 -1.5282
N -0.4070 -1.6481 1.5801
H -1.8438 1.5183 -0.8134
H -1.8995 -0.4679 2.4102
C 0.8263 -1.7263 1.0072

Structure: CN(C)[C@H]1CCNC(=O)C1

36
C11H22N2O
H 2.2408 2.6209 -0.3455
C 0.2374 2.2149 -1.1139
C 1.2576 3.0884 -0.3826
H -1.8641 0.4085 -1.3840
H 1.6913 1.2717 -2.4416
C -0.6245 -2.6133 2.9324
H -1.4641 3.2951 -0.3032
H 1.8159 0.7725 0.8264
H -1.8092 2.4834 -1.8340
H -2.1316 -0.6790 0.7437
H -1.0753 -3.4803 3.4124
H -0.5780 1.2983 0.6290
H 0.3873 -2.4685 3.3156
H 1.3651 4.0453 -0.8949
H -1.2306 -1.7397 3.1666
C 0.9225 -1.1079 0.9110
H 1.7922 -0.0780 -0.7035
H -0.3297 -4.8783 1.5568
N -0.3020 -1.6867 0.7614
C -1.4221 -1.1121 0.0306
C 0.7807 1.8684 -2.4998
H 0.9370 3.2895 0.6416
H 1.0236 2.7846 -3.0396
C 1.1820 0.1882 0.1636
H -0.4357 -0.5407 -1.7822
C 0.1122 -4.0041 1.0813
C -1.0481 3.0278 -1.2761
H 1.1659 -3.9315 1.3569
H -0.8424 3.9515 -1.8182
N -0.6606 -2.8377 1.4916
C -0.9753 -0.0598 -0.9626
H 0.0260 -4.1189 0.0027
C -0.0638 0.9500 -0.2765
H -1.9300 -1.9342 -0.4713
O 1.8000 -1.6084 1.5993
H 0.0496 1.3199 -3.0934

Structure: CN(C)N1CC[C@H](C(C)(C)C)CC1=O

28
C8H15N3O2
H -1.5877 0.3000 -1.8425
H 2.1897 1.2176 -1.0258
C 0.7230 0.8046 0.4434
H 0.6498 0.4078 -2.7403
C 1.3431 -2.1376 -0.5492
N -0.5083 0.6516 -0.1184
H -1.7122 -0.9181 1.5241
H -1.0744 0.3691 2.5776
H -1.2202 -1.1402 -0.9052
H -2.8131 0.2807 2.2049
H -1.6931 2.9304 -0.0411
H 2.7391 0.2065 0.2899
H 0.1694 -1.2912 -2.8211
N -1.6765 0.9564 0.6141
C 1.6149 -0.8276 -1.2841
H 2.4695 -1.0322 -1.9306
H 1.2612 -2.9921 1.2857
H -1.0411 2.7370 1.6042
N 1.4450 -2.1306 0.8044
C 0.4060 -0.4731 -2.1442
H -2.7854 2.5593 1.2965
C -1.8110 0.1287 1.8082
C -0.8051 -0.1968 -1.2730
O 0.8923 1.2903 1.5538
C -1.7898 2.3818 0.8934
H 1.6642 -1.3120 1.3404
O 1.0404 -3.1409 -1.1685
C 1.9103 0.3703 -0.3966

Structure: CN(C)N1CC[C@H](C(N)=O)CC1=O